# Geometry and vibrations of CC(=O)N[C@@H]1C=C1CN, C6H10N2O, calculated (isolated molecules, Å, at the energy minimum)

19
C6H10N2O
N -2.363 -1.381 -0.475
O -0.096 0.429 -1.584
H 1.749 2.284 -2.317
H 1.672 1.433 0.811
C 0.851 0.906 -0.978
H -0.998 1.331 1.272
H 2.439 0.669 -2.364
C 2.061 1.443 -1.702
C -1.278 -1.893 0.345
N 0.888 0.982 0.377
C -0.231 0.567 1.189
C -0.039 -0.436 2.278
H 0.341 -0.594 3.269
C -0.621 -0.871 1.202
H -3.081 -0.978 0.111
H -1.991 -0.635 -1.053
H -0.519 -2.308 -0.320
H 2.855 1.764 -1.031
H -1.640 -2.711 0.968

Vibrational wavenumbers, cm⁻¹: 45, 57, 95, 108, 138, 176, 244, 366, 383, 419, 451, 504, 542, 632, 667, 702, 754, 895, 927, 957, 968, 1006, 1044, 1060, 1082, 1089, 1128, 1190, 1230, 1277, 1361, 1381, 1403, 1405, 1478, 1480, 1491, 1534, 1670, 1736, 1813, 3054, 3058, 3099, 3099, 3142, 3149, 3282, 3486, 3576, 3647
Zero-point energy: 416 kJ/mol
Entropy at 298.15 K (vibrations below 60 cm^-1 counted as 60): 417.7 J/(mol K)
Rotational constants (GHz): 2.557, 1.205, 0.895